**Reaction enthalpies from bond strengths, calculated (gas phase, 298.15 K, bond dissociation enthalpies in kJ/mol, machine-learned potential, ±2 kJ/mol)**

CCc1ccoc1 + Br -> CCc1coc(Br)c1 + [H][H]; broken C-H in CCc1ccoc1 499.6, Br-H in Br 364.7; formed C-Br in CCc1coc(Br)c1 359.4, H-H in [H][H] 435.4; ΔH 864.3 - 794.8 = 69.5 kJ/mol

CCc1cocc1C#N + ClCl -> CCl + N#Cc1cocc1CCl; broken C-C in CCc1cocc1C#N 331.9, Cl-Cl in ClCl 242.0; formed C-Cl in CCl 349.7, C-Cl in N#Cc1cocc1CCl 298.1; ΔH 573.9 - 647.8 = -73.9 kJ/mol

CCc1cocc1C=O + S -> O=CS + CCc1ccoc1; broken C-C in CCc1cocc1C=O 446.0, S-H in S 380.5; formed C-S in O=CS 309.2, C-H in CCc1ccoc1 500.1; ΔH 826.5 - 809.3 = 17.2 kJ/mol